Isomers, calculated (isolated molecules, 298.15 K, machine-learned potential, ±0.9 kJ/mol):

C11H20N2OS:

isomer	enthalpy above the lowest of these (kJ/mol)
S[C@]12CNCCC[C@@H]1CC[C@H]1OCN[C@H]12	7
S[C@]12CNCCC[C@H]1CC[C@@H]1OCN[C@@H]12	11
S[C@]12CNCCC[C@H]1CC[C@H]1OCN[C@H]12	0
S[C@]12CNCCC[C@H]1CC[C@H]1OCN[C@@H]12	6

C6H12N2OSi:

isomer	enthalpy above the lowest of these (kJ/mol)
C[Si](C)(C)C/C(C#N)=N\O	0
C[Si](C)(C)C/C(C#N)=N/O	7